Calculated forces (±0.009 eV/Å), one bond to hydrogen stretched or pressed. Atoms in the order of the SMILES, hydrogens last

| molecule | bond | relaxed length (Å) | length (Å) | force on H, away from its neighbour (eV/Å) | energy above the relaxed shape (eV) |
| --- | --- | --- | --- | --- | --- |
| CC(=O)C/C=C/C=C/C=C\c1ccccc1 | C10–H27 | 1.084 | 1.408 | -4.633 | 1.017 |
| CP(C)/C=C/N | C1–H9 | 1.089 | 0.959 | 6.394 | 0.366 |
| O=Cc1cccc(/C=C/Oc2ccccc2)c1 | C5–H20 | 1.080 | 0.995 | 3.887 | 0.154 |
| C[Si](C)(C)[C@H](Br)CCCC(=O)O | C3–H18 | 1.091 | 1.417 | -4.515 | 0.998 |
| C=CCC/C=N\O | C5–H15 | 1.083 | 1.299 | -4.136 | 0.548 |
| CC(=O)[C@H](CN)CC1CCC1 | N6–H19 | 1.012 | 0.931 | 4.624 | 0.172 |